Isomers, calculated (isolated molecules, 298.15 K):

C14H16FP (±0.3 kcal/mol):

isomer: relative enthalpy (kcal/mol)
CP(C)/C=C/C=C\C=C\c1ccc(F)cc1: 1.5
CP(C)/C=C/C=C/C=C\c1ccc(F)cc1: 2.4
CP(C)/C=C/C=C/C=C/c1ccc(F)cc1: 0.0
CP(C)/C=C/C=C\C=C/c1ccc(F)cc1: 4.0

C12H11NO (±0.2 kcal/mol):

N#Cc1ccc(/C=C\[C@H]2C[C@H]2O)cc1: 2.2
N#Cc1ccc(/C=C/[C@H]2C[C@H]2O)cc1: 0.0
N#Cc1ccc(/C=C\[C@H]2C[C@@H]2O)cc1: 1.7
N#Cc1ccc(/C=C/[C@H]2C[C@@H]2O)cc1: 0.1

C7H15O4P (±0.2 kcal/mol):

CC(C)[C@H]1CO[C@@H](P(=O)(O)O)C1: 0.3
CC(C)[C@H]1CO[C@H](P(=O)(O)O)C1: 0.0

C8H13NO3S (±0.2 kcal/mol):

O/N=C/[C@H]1C[C@H]2OCO[C@H]2CCS1: 1.3
O/N=C/[C@H]1C[C@H]2OCO[C@@H]2CCS1: 0.7
O/N=C/[C@H]1C[C@@H]2OCO[C@H]2CCS1: 0.0
O/N=C\[C@H]1C[C@H]2OCO[C@H]2CCS1: 2.6

C18H16N2O4 (±1 kcal/mol):

O=C(c1coc2c3c(ccc12)NCOC3)[C@H](O)Cc1ccncc1: 0.0
COC(=O)c1occc1/N=C/c1ccc(CCO)c2cccnc12: 4.7
O=C(OCOC[C@H](O)c1ccc2ccccc2c1)c1cccnn1: 6.6

C9H11NOS (±0.5 kcal/mol):

CC(=O)CCC(=N)c1cccs1: 23.6
CSCC(=O)c1cccc(N)c1: 14.9
CC(=O)N/C=C(/C)c1cccs1: 15.5
CSC(=O)Cc1ccc(N)cc1: 8.5
NC(=O)c1cccc(CCS)c1: 0.0